Computed reaction energies (gas phase, 298.15 K, from a machine-learned potential, ±0.03 eV):

reaction: ΔH (eV)
- CC(=O)C=CC(=O)CC(C)(C)C + Br = CC(=O)CC(Br)C(=O)CC(C)(C)C: -0.742
- CC(=O)OCNS(=O)(=O)CO + ClCl = O=C(CCl)OCNS(=O)(=O)CO + Cl: -0.787
- O=C(NCF)OC[N+](=O)[O-] + O = NCF + O=C(O)OC[N+](=O)[O-]: 0.232
- COP(=O)(C=CO)OC + [H][H] = COP(=O)(CCO)OC: -0.838
- CC(=O)OCC(=N)c1ccco1 + ClCl = CC(=O)OCC(=N)c1cc(Cl)co1 + Cl: -1.111
- C1CC2NCSC2O1 + ClCl = ClC12CCOC1SCN2 + Cl: -1.341
- N#CC(Cc1ccccc1)C1CCC1 + ClCl = N#CC(Cc1cccc(Cl)c1)C1CCC1 + Cl: -1.270
- CC(=O)CCC(N)(C#N)C=O + C#N = CC(O)(C#N)CCC(N)(C#N)C=O: -0.508